**Calculated geometry and vibrations (gas phase, Å, at the energy minimum)**

COC(=O)[C@]1(Cl)CS[C@H]2OC[C@H](Cl)C[C@@]23[C@@H]1CCO[C@H]3C, C14H20Cl2O4S:

Harmonic vibrations (cm^-1): 57, 62, 71, 87, 95, 114, 142, 149, 157, 179, 203, 210, 214, 230, 241, 248, 295, 305, 314, 331, 341, 355, 374, 392, 408, 418, 430, 472, 501, 514, 565, 578, 595, 637, 667, 691, 745, 770, 802, 816, 840, 856, 864, 880, 895, 902, 924, 951, 970, 984, 994, 1039, 1048, 1062, 1078, 1100, 1116, 1122, 1150, 1152, 1168, 1178, 1185, 1186, 1203, 1218, 1244, 1250, 1266, 1277, 1287, 1297, 1309, 1318, 1324, 1335, 1343, 1348, 1374, 1380, 1382, 1388, 1406, 1414, 1418, 1433, 1462, 1479, 1496, 1497, 1499, 1500, 1504, 1508, 1509, 1511, 1793, 2945, 2979, 3017, 3033, 3064, 3066, 3067, 3068, 3091, 3094, 3100, 3109, 3124, 3132, 3138, 3143, 3150, 3151, 3179, 3186
Zero-point energy: 210.5 kcal/mol
Entropy at 298.15 K (vibrations below 60 cm^-1 counted as 60): 603.6 J/(mol K)
Rotational constants (GHz): 0.415, 0.190, 0.172

41
C14H20Cl2O4S
C 0.5011 -2.7167 -4.1273
O 0.6543 -2.3137 -2.7595
C -0.4940 -2.0377 -2.1375
O -1.5756 -2.1091 -2.6573
C -0.2793 -1.6278 -0.6751
Cl 0.6392 -3.0293 0.0354
C -1.6266 -1.5877 0.0382
S -2.4528 -0.0053 -0.1851
C -1.2680 1.0959 0.6588
O -1.7242 1.5022 1.9310
C -1.8237 0.4354 2.8435
C -0.4609 -0.1252 3.2029
Cl 0.2603 0.8380 4.5455
C 0.4887 -0.2488 1.9974
C 0.1819 0.5620 0.7073
C 0.5373 -0.3031 -0.5448
C 0.4577 0.5505 -1.8208
C 1.3314 1.7768 -1.6824
O 0.9708 2.5306 -0.5472
C 1.1388 1.7953 0.6516
C 1.0007 2.8108 1.7633
H -0.0910 -3.6257 -4.1833
H 1.5067 -2.8889 -4.4913
H 0.0095 -1.9330 -4.6982
H -1.4879 -1.8005 1.0942
H -2.2869 -2.3433 -0.3797
H -1.2760 2.0053 0.0607
H -2.4469 -0.3575 2.4164
H -2.3220 0.8233 3.7271
H -0.5906 -1.1077 3.6509
H 1.4992 -0.0011 2.3245
H 0.5236 -1.3051 1.7498
H 1.5827 -0.6032 -0.4263
H 0.8109 -0.0220 -2.6763
H -0.5725 0.8486 -2.0164
H 2.3863 1.4810 -1.6065
H 1.2194 2.4347 -2.5416
H 2.1590 1.3803 0.6656
H 1.1579 2.3673 2.7404
H 1.7472 3.5862 1.6036
H 0.0143 3.2676 1.7489

CC[C@H]1CCC[C@@H](O)S1, C7H14OS:

Harmonic vibrations (cm^-1): 76, 122, 142, 212, 236, 268, 303, 332, 355, 379, 428, 451, 546, 594, 653, 714, 809, 839, 840, 908, 944, 965, 995, 1051, 1054, 1071, 1095, 1128, 1148, 1173, 1218, 1259, 1277, 1300, 1309, 1326, 1351, 1371, 1387, 1397, 1402, 1408, 1415, 1476, 1488, 1495, 1501, 1504, 1516, 3019, 3023, 3024, 3035, 3036, 3044, 3051, 3069, 3088, 3092, 3101, 3113, 3122, 3824
Zero-point energy: 128.5 kcal/mol
Entropy at 298.15 K (vibrations below 60 cm^-1 counted as 60): 399.7 J/(mol K)
Rotational constants (GHz): 1.823, 1.195, 1.021

23
C7H14OS
C 1.6767 -2.3304 -0.0397
C 1.2744 -0.9615 0.4860
C -0.2264 -0.8246 0.7425
C -0.5865 0.4603 1.4860
C -0.3927 1.7258 0.6572
C -1.3125 1.7653 -0.5563
C -1.0688 0.6239 -1.5246
O 0.2050 0.8318 -2.1089
S -1.2462 -1.0113 -0.7596
H 1.3756 -3.1179 0.6529
H 2.7557 -2.3948 -0.1708
H 1.2042 -2.5344 -0.9993
H 1.5985 -0.1848 -0.2057
H 1.7823 -0.7748 1.4372
H -0.5469 -1.6756 1.3497
H -1.6276 0.4009 1.8119
H 0.0327 0.5130 2.3853
H -0.5945 2.5961 1.2827
H 0.6438 1.8082 0.3280
H -2.3547 1.7221 -0.2357
H -1.1686 2.6968 -1.1064
H -1.8447 0.6198 -2.2952
H 0.4211 0.0461 -2.6172

C[S@](=O)NC(=O)NCF, C3H7FN2O2S:

Harmonic vibrations (cm^-1): 47, 58, 90, 123, 168, 217, 257, 294, 334, 397, 463, 520, 530, 617, 687, 706, 779, 810, 931, 954, 974, 1026, 1142, 1158, 1196, 1293, 1327, 1332, 1350, 1440, 1458, 1468, 1512, 1594, 1794, 3048, 3104, 3157, 3168, 3176, 3561, 3576
Zero-point energy: 74.1 kcal/mol
Entropy at 298.15 K (vibrations below 60 cm^-1 counted as 60): 420.2 J/(mol K)
Rotational constants (GHz): 2.638, 0.792, 0.667

16
C3H7FN2O2S
C 0.3924 0.9785 2.8240
S 0.8778 0.1435 1.3183
O 1.6990 1.0917 0.5534
N -0.6975 0.2279 0.6444
C -0.9588 -0.3818 -0.5934
O -2.0289 -0.8932 -0.8319
N 0.0737 -0.2746 -1.4822
C 0.0331 -0.9511 -2.7224
F 0.6470 -2.1929 -2.6331
H 1.3047 1.1114 3.3998
H -0.3107 0.3620 3.3813
H -0.0350 1.9404 2.5516
H -1.4596 0.0734 1.2905
H 0.8871 0.2631 -1.2210
H 0.5762 -0.3827 -3.4716
H -1.0005 -1.1157 -3.0077

NN/C(=N\O)N1C[C@H](NC(=O)n2cccn2)CN1, C8H14N8O2:

Harmonic vibrations (cm^-1): 17, 34, 44, 73, 98, 112, 141, 153, 170, 179, 206, 247, 251, 290, 297, 308, 358, 392, 411, 454, 501, 525, 536, 559, 609, 659, 669, 704, 726, 749, 776, 782, 826, 847, 883, 885, 915, 930, 934, 939, 974, 992, 1010, 1031, 1056, 1064, 1096, 1117, 1134, 1144, 1183, 1206, 1230, 1235, 1260, 1269, 1290, 1311, 1336, 1339, 1362, 1369, 1374, 1406, 1434, 1446, 1462, 1482, 1488, 1511, 1512, 1559, 1566, 1706, 1712, 1788, 3009, 3080, 3091, 3138, 3157, 3254, 3276, 3294, 3352, 3463, 3550, 3602, 3638, 3866
Zero-point energy: 162.1 kcal/mol
Entropy at 298.15 K (vibrations below 60 cm^-1 counted as 60): 550.0 J/(mol K)
Rotational constants (GHz): 1.023, 0.173, 0.156

32
C8H14N8O2
N 3.6057 1.5721 2.6765
N 3.8834 1.1967 1.3433
C 3.1691 0.2054 0.7237
N 3.6039 -0.5393 -0.2347
O 4.9903 -0.2704 -0.4245
N 1.8644 0.0011 1.1648
C 1.0714 -1.0108 0.4628
C -0.3673 -0.6755 0.8830
N -1.2010 -0.5417 -0.2972
C -2.5280 -0.3823 -0.1651
O -3.1308 -0.2499 0.8776
N -3.2147 -0.3665 -1.4063
C -4.5501 -0.1733 -1.5713
C -4.7867 -0.2393 -2.9191
C -3.5180 -0.4799 -3.4961
N -2.5668 -0.5565 -2.5803
C -0.2111 0.6558 1.6453
N 1.0762 1.2034 1.2246
H 2.7299 2.0795 2.6523
H 3.4350 0.7368 3.2269
H 4.8657 1.1786 1.1316
H 5.2236 -0.9102 -1.0983
H 1.1946 -0.9171 -0.6217
H 1.3931 -2.0053 0.7559
H -0.7983 -1.4372 1.5305
H -0.8449 -0.7021 -1.2260
H -5.1849 -0.0109 -0.7202
H -5.7310 -0.1324 -3.4198
H -3.2637 -0.6005 -4.5351
H -0.1676 0.4683 2.7163
H -1.0174 1.3513 1.4333
H 0.9761 1.5518 0.2673